## Enthalpies of isomers of C17H29NS (computed, isolated molecules, 298.15 K, ±1.2 kJ/mol)

isomer                                                     relative enthalpy (kJ/mol)
C[C@@H]([C@@H]1CC[C@@H]2CCCS[C@H]2N1)[C@@]12CCC[C@H]1CC2   148
C[C@@H]([C@@H]1CC[C@H]2CCCS[C@H]2N1)[C@@]12CCC[C@@H]1CC2   0
C[C@@H]([C@@H]1CC[C@H]2CCCS[C@@H]2N1)[C@]12CCC[C@@H]1CC2   124
C[C@@H]([C@@H]1CC[C@@H]2CCCS[C@@H]2N1)[C@@]12CCC[C@H]1CC2  128